Bond lengths and angles of COC(=O)C/N=C/CC(F)(F)F (computed, isolated molecules, atoms numbered as in the SMILES, hydrogens last)

bond,length (Å)
C1-O2,1.434
O2-C3,1.338
C3=O4,1.202
C3-C5,1.516
C5-N6,1.448
N6=C7,1.267
C7-C8,1.496
C8-C9,1.505
C9-F10,1.337
C9-F11,1.341
C9-F12,1.336

angle,value (degrees)
C1-O2-C3,114.3
O2-C3-O4,124.3
O2-C3-C5,110.9
O4-C3-C5,124.7
C3-C5-N6,110.2
C5-N6-C7,116.0
N6-C7-C8,120.1
C7-C8-C9,112.4
C8-C9-F10,112.0
C8-C9-F11,111.6
C8-C9-F12,111.3
F10-C9-F11,107.0
F10-C9-F12,107.4
F11-C9-F12,107.3